# Computed conformers of CC[C@@H](N)C(=O)NCC(C)(C)C (gas phase, atoms numbered as in the SMILES, hydrogens last, machine-learned potential, ±0.4 kJ/mol)

conformer	shape	relative energy (kJ/mol)
1	C1-C2-C3-N4 -63°; C2-C3-N4-H19 -76°; C2-C3-C5-O6 38°; C3-C5-N7-C8 -178°; C5-N7-C8-C9 -105°; hydrogen bond N7-H···N4 2.13 Å	0.00
2	C1-C2-C3-N4 178°; C2-C3-N4-H19 -165°; C2-C3-C5-O6 85°; C3-C5-N7-C8 176°; C5-N7-C8-C9 -101°	0.06
3	C1-C2-C3-N4 -60°; C2-C3-N4-H19 -155°; C2-C3-C5-O6 70°; C3-C5-N7-C8 176°; C5-N7-C8-C9 105°; hydrogen bond N7-H···N4 2.14 Å	1.15
4	C1-C2-C3-N4 64°; C2-C3-N4-H19 -83°; C2-C3-C5-O6 44°; C3-C5-N7-C8 -177°; C5-N7-C8-C9 101°; hydrogen bond N7-H···N4 2.11 Å	1.22
5	C1-C2-C3-N4 177°; C2-C3-N4-H19 -45°; C2-C3-C5-O6 85°; C3-C5-N7-C8 178°; C5-N7-C8-C9 103°	1.79